Conformers, computed (gas phase, atoms numbered as in the SMILES, hydrogens last, ±0.1 kcal/mol)

Fc1ncc2nccc(S[C@]34CCC[C@@H]3CSCS4)c2n1:

conformer	shape	relative energy (kcal/mol)
1	C8-C9-S10-C11 -85°; C9-S10-C11-C12 -59°; S10 on C11 axial; C12 on C11 equatorial; C14 on C15 equatorial	0.00
2	C8-C9-S10-C11 -125°; C9-S10-C11-C12 -103°; S10 on C11 axial; C12 on C11 equatorial; C14 on C15 equatorial	0.78
3	C8-C9-S10-C11 -87°; C9-S10-C11-C12 48°; S10 on C11 axial; C12 on C11 equatorial; C14 on C15 equatorial	4.12
4	C8-C9-S10-C11 -88°; C9-S10-C11-C12 -65°	5.53

C=CN(C)c1noc(C(N)=O)n1:

conformer	shape	relative energy (kcal/mol)
1	C1-C2-N3-C4 0°; C2-N3-C5-N6 177°; O7-C8-C9-N10 178°; C8-C9-N10-H19 180°	0.00
2	C1-C2-N3-C4 0°; C2-N3-C5-N6 1°; O7-C8-C9-N10 -179°; C8-C9-N10-H19 180°	0.67
3	C1-C2-N3-C4 1°; C2-N3-C5-N6 177°; O7-C8-C9-N10 -2°; C8-C9-N10-H19 0°	1.62
4	C1-C2-N3-C4 1°; C2-N3-C5-N6 1°; O7-C8-C9-N10 1°; C8-C9-N10-H19 0°	1.96
5	C1-C2-N3-C4 -180°; C2-N3-C5-N6 0°; O7-C8-C9-N10 180°; C8-C9-N10-H19 180°	3.27